Calculated bond lengths and angles (gas phase, atoms numbered as in the SMILES, hydrogens last):

C=C(C)/C=C\OCC(=C)C(=O)OC

bond: length (Å)
C1=C2: 1.343
C2-C3: 1.502
C2-C4: 1.461
C4=C5: 1.340
C5-O6: 1.361
O6-C7: 1.414
C7-C8: 1.505
C8=C9: 1.334
C8-C10: 1.484
C10=O11: 1.209
C10-O12: 1.339
O12-C13: 1.432

angle: value (degrees)
C1-C2-C3: 120.8
C1-C2-C4: 118.9
C3-C2-C4: 120.2
C2-C4-C5: 129.1
C4-C5-O6: 124.4
C5-O6-C7: 114.4
O6-C7-C8: 112.4
C7-C8-C9: 123.9
C7-C8-C10: 113.6
C9-C8-C10: 122.5
C8-C10-O11: 122.7
C8-C10-O12: 113.9
O11-C10-O12: 123.5
C10-O12-C13: 114.2

C=C(C)/C=C/OCC(=C)C(C)=O

bond: length (Å)
C1=C2: 1.342
C2-C3: 1.501
C2-C4: 1.460
C4=C5: 1.341
C5-O6: 1.355
O6-C7: 1.413
C7-C8: 1.498
C8=C9: 1.336
C8-C10: 1.488
C10-C11: 1.507
C10=O12: 1.218

angle: value (degrees)
C1-C2-C3: 121.0
C1-C2-C4: 120.0
C3-C2-C4: 119.0
C2-C4-C5: 122.9
C4-C5-O6: 127.3
C5-O6-C7: 115.9
O6-C7-C8: 109.3
C7-C8-C9: 123.5
C7-C8-C10: 114.0
C9-C8-C10: 122.5
C8-C10-C11: 119.7
C8-C10-O12: 119.2
C11-C10-O12: 121.1

C=C(C)/C=C\OCC(=C)C(C)=O

bond: length (Å)
C1=C2: 1.343
C2-C3: 1.502
C2-C4: 1.461
C4=C5: 1.340
C5-O6: 1.360
O6-C7: 1.416
C7-C8: 1.505
C8=C9: 1.336
C8-C10: 1.488
C10-C11: 1.507
C10=O12: 1.217

angle: value (degrees)
C1-C2-C3: 120.9
C1-C2-C4: 118.9
C3-C2-C4: 120.2
C2-C4-C5: 129.0
C4-C5-O6: 124.3
C5-O6-C7: 114.4
O6-C7-C8: 112.7
C7-C8-C9: 123.0
C7-C8-C10: 114.5
C9-C8-C10: 122.5
C8-C10-C11: 119.7
C8-C10-O12: 119.1
C11-C10-O12: 121.3